Conformers of C=C[C@@H](O/C=C/P(C)C)[Si](C)(C)C, calculated (gas phase, atoms numbered as in the SMILES, hydrogens last, ±0.4 kJ/mol)

{"conformer": "1", "shape": "C1-C2-C3-O4 -12°; C2-C3-O4-C5 -79°; C3-O4-C5-C6 3°; C5-C6-P7-C8 130°; C2-C3-Si10-C11 -65°", "delta_e_kj_per_mol": 0.0}
{"conformer": "2", "shape": "C1-C2-C3-O4 -8°; C2-C3-O4-C5 -145°; C3-O4-C5-C6 -1°; C5-C6-P7-C8 -129°; C2-C3-Si10-C11 59°", "delta_e_kj_per_mol": 6.1}
{"conformer": "3", "shape": "C1-C2-C3-O4 136°; C2-C3-O4-C5 -70°; C3-O4-C5-C6 178°; C5-C6-P7-C8 130°; C2-C3-Si10-C11 -57°", "delta_e_kj_per_mol": 6.2}
{"conformer": "4", "shape": "C1-C2-C3-O4 142°; C2-C3-O4-C5 -148°; C3-O4-C5-C6 -1°; C5-C6-P7-C8 131°; C2-C3-Si10-C11 69°", "delta_e_kj_per_mol": 7.8}